## Conformers (calculated, isolated molecules, atoms numbered as in the SMILES, hydrogens last, ±0.4 kJ/mol)

### S[C@H]1CCC[C@H](OC2(/C=C\c3nnsn3)CCOCC2)C1

conformer,shape,energy above the lowest (kJ/mol)
1,H22-S1-C2-C3 178°; C5-C6-O7-C8 68°; C6-O7-C8-C9 -94°; O7-C8-C9-C10 -40°; C9-C10-C11-N12 -37°; S1 on C2 equatorial; O7 on C6 axial; O7 on C8 equatorial; C9 on C8 axial,0.00
2,H22-S1-C2-C3 -176°; C5-C6-O7-C8 116°; C6-O7-C8-C9 68°; O7-C8-C9-C10 42°; C9-C10-C11-N12 -151°,11.98
3,H22-S1-C2-C3 173°; C5-C6-O7-C8 74°; C6-O7-C8-C9 147°; O7-C8-C9-C10 -36°; C9-C10-C11-N12 -44°,21.87
4,H22-S1-C2-C3 -71°; C5-C6-O7-C8 121°; C6-O7-C8-C9 -70°; O7-C8-C9-C10 110°; C9-C10-C11-N12 141°,22.37
5,H22-S1-C2-C3 58°; C5-C6-O7-C8 116°; C6-O7-C8-C9 -180°; O7-C8-C9-C10 -32°; C9-C10-C11-N12 -48°,23.29

### S[C@H]1CCC[C@@H](OC2(/C=C\c3nnsn3)CCOCC2)C1

conformer,shape,energy above the lowest (kJ/mol)
1,H22-S1-C2-C3 58°; C5-C6-O7-C8 -104°; C6-O7-C8-C9 -65°; O7-C8-C9-C10 -40°; C9-C10-C11-N12 -32°; S1 on C2 equatorial; O7 on C6 equatorial; O7 on C8 equatorial; C9 on C8 axial,0.00
2,H22-S1-C2-C3 59°; C5-C6-O7-C8 -124°; C6-O7-C8-C9 66°; O7-C8-C9-C10 -112°; C9-C10-C11-N12 -143°; S1 on C2 equatorial; O7 on C6 equatorial; O7 on C8 equatorial; C9 on C8 axial,2.73
3,H22-S1-C2-C3 -179°; C5-C6-O7-C8 -115°; C6-O7-C8-C9 -67°; O7-C8-C9-C10 113°; C9-C10-C11-N12 139°; S1 on C2 equatorial; O7 on C6 equatorial; O7 on C8 equatorial; C9 on C8 axial,3.11
4,H22-S1-C2-C3 -180°; C5-C6-O7-C8 -168°; C6-O7-C8-C9 146°; O7-C8-C9-C10 -38°; C9-C10-C11-N12 -41°; S1 on C2 equatorial; O7 on C6 equatorial; O7 on C8 equatorial; C9 on C8 axial,3.24
5,H22-S1-C2-C3 58°; C5-C6-O7-C8 -61°; C6-O7-C8-C9 -33°; O7-C8-C9-C10 -50°; C9-C10-C11-N12 169°; S1 on C2 equatorial; O7 on C6 equatorial; O7 on C8 equatorial; C9 on C8 axial,6.12